**Fish of single atoms of C, H and S, C5H4S5, computed**

Start (Å):
S (4.06, -0.02, -0.04); C (1.55, 1.39, -0.03); S (0.20, 2.03, 0.15); H (-0.86, 1.37, 0.09); C (-2.04, 0.31, 0.03); S (-3.09, -0.65, -0.06); H (-4.05, -1.45, -0.06); C (-4.11, -0.07, 0.02); S (-4.13, 1.38, -0.00); H (-3.02, 0.61, -0.10); C (-0.86, -1.17, 0.06); S (0.22, -1.90, -0.10); H (1.61, -1.20, -0.00); C (2.86, -0.60, 0.07)

Relaxed: C2HS2, C2H2S and CHS2
Energy released: 857 kcal/mol, ±2%

Heated to 2200 K, 1.5 ps at each temperature: C2HS2, C2H2S, CS2 and H


**Snake of single atoms of H, H12**

Start (Å):
H (-0.11, 0.02, -0.06); H (0.78, 0.99, 0.05); H (1.69, 1.80, 0.06); H (2.64, 0.92, -0.04); H (3.36, -0.18, -0.06); H (4.19, -1.31, -0.02); H (5.11, -1.71, 0.01); H (6.15, -0.70, -0.10); H (6.85, 0.39, 0.04); H (7.48, 1.39, 0.02); H (8.72, 1.61, -0.02); H (9.51, 0.48, 0.02)

Relaxed: 5 H2 (hydrogen) and 2 H
Energy released: 8.1 eV, ±2%

Relaxed positions (Å):
H -1.11 0.20 -0.03
H -0.49 0.61 0.03
H 1.46 3.25 0.13
H 3.05 0.83 -0.09
H 3.46 0.21 -0.11
H 3.92 -2.85 0.02
H 4.59 -3.16 0.05
H 6.58 -0.83 -0.08
H 6.55 -0.09 -0.06
H 7.34 2.71 0.04
H 10.28 1.70 -0.01
H 10.76 1.14 -0.00


**Table of single atoms of Br and K, K11Br11**

Start (Å):
Br -6.37 -4.13 -0.02
K -3.38 -4.25 0.02
Br -0.29 -4.22 0.00
K 2.73 -4.21 -0.03
Br 5.85 -4.15 -0.02
K 6.46 -1.72 0.03
Br 6.52 1.16 -0.04
K 6.48 4.32 -0.06
Br 3.43 4.34 0.05
K 0.24 4.31 0.04
Br -2.72 4.33 0.06
K -5.69 4.27 0.05
Br -6.38 1.86 -0.01
K -6.44 -1.19 -0.06
Br -6.42 -4.17 -3.15
K -6.32 -4.25 -6.36
Br -6.41 4.35 -3.17
K -6.50 4.26 -6.42
Br 6.37 -4.30 -3.25
K 6.42 -4.27 -6.35
Br 6.50 4.33 -3.11
K 6.29 4.21 -6.36

Relaxed: K11Br11
Energy released: 271 kcal/mol, ±2%

Relaxed positions (Å):
Br (-1.83, -1.52, 1.56); K (-0.54, -3.27, -0.71); Br (-0.99, -3.85, -3.82); K (1.69, -5.26, -3.67); Br (2.62, -4.04, -0.92); K (2.94, -0.88, -1.89); Br (6.14, -0.66, -1.80); K (4.99, 2.09, -2.52); Br (2.86, 1.93, -0.18); K (0.26, 0.80, 1.25); Br (-1.66, 3.05, 0.02); K (-4.46, 4.44, -0.12); Br (-5.77, 1.85, -1.42); K (-3.20, 0.26, -0.65); Br (-0.26, -0.31, -1.92); K (0.67, -1.28, -4.86); Br (-6.88, 6.17, -0.84); K (-8.09, 3.72, -2.00); Br (3.40, -2.93, -4.71); K (5.43, -3.54, -2.40); Br (2.50, 1.39, -4.34); K (0.58, 2.72, -2.22)